A distorted molecule, calculated positions (Å) and forces (meV/Å, ±9). Atoms in the order of the SMILES, hydrogens last

**CC[C@@H]1C(=O)NC(=O)[C@H]1COC**

Energy above the relaxed shape: 1019 meV

atom  x (Å)   y (Å)   z (Å)   Fx (meV/Å)  Fy (meV/Å)  Fz (meV/Å)
C1    -2.127  1.408   -1.183  2           -10         13
C2    -1.369  1.839   0.063   -65         27          60
C3    -0.472  0.731   0.602   37          720         435
C4    0.157   1.132   1.926   -155        53          43
O5    -0.408  1.542   2.908   27          1           38
N6    1.525   0.952   1.819   -29         7           -31
C7    1.946   0.488   0.590   208         -305        -45
O8    3.087   0.245   0.287   -115        64          26
C9    0.715   0.363   -0.298  -1185       1061        1114
C10   0.477   -0.990  -0.785  6847        -1659       -3767
O11   0.520   -1.940  0.171   -1079       -759        2049
C12   0.551   -3.278  -0.277  -78         180         -192
H13   -2.754  0.541   -0.971  -3          9           -7
H14   -2.770  2.207   -1.548  -1          5           4
H15   -1.447  1.136   -1.991  0           4           -17
H16   -2.066  2.129   0.851   1           -5          -24
H17   -0.758  2.720   -0.154  5           -15         4
H18   -1.072  -0.158  0.805   -6          38          17
H19   2.158   1.121   2.585   5           10          -20
H20   0.833   1.084   -1.109  -58         -254        -101
H21   1.590   -1.225  -1.442  -2515       674         1075
H22   -0.181  -1.116  -1.588  -1875       -50         -673
H23   -0.277  -3.482  -0.963  22          6           23
H24   0.459   -3.914  0.598   -9          67          4
H25   1.494   -3.497  -0.787  20          130         -31